# Conformers, computed (gas phase, atoms numbered as in the SMILES, hydrogens last, ±0.4 kJ/mol)

## CN(C)[C@H]1N[C@H]1B(O)O

| conformer | shape | ΔE (kJ/mol) |
| --- | --- | --- |
| 1 | C1-N2-C4-N5 -157°; N5-C6-B7-O8 -2°; C6-B7-O8-H19 4°; C6-B7-O9-H20 180°; hydrogen bond O8-H···N5 2.26 Å | 0.0 |
| 2 | C1-N2-C4-N5 -157°; N5-C6-B7-O8 -1°; C6-B7-O8-H19 3°; C6-B7-O9-H20 1°; hydrogen bond O8-H···N5 2.26 Å | 12.0 |
| 3 | C1-N2-C4-N5 -160°; N5-C6-B7-O8 -6°; C6-B7-O8-H19 179°; C6-B7-O9-H20 -1° | 18.3 |

## CN(C)[C@H]1N[C@@H]1B(O)O

| conformer | shape | ΔE (kJ/mol) |
| --- | --- | --- |
| 1 | C1-N2-C4-N5 -153°; N5-C6-B7-O8 -5°; C6-B7-O8-H19 6°; C6-B7-O9-H20 180°; hydrogen bond O8-H···N5 2.19 Å | 0.0 |
| 2 | C1-N2-C4-N5 -160°; N5-C6-B7-O8 -24°; C6-B7-O8-H19 -179°; C6-B7-O9-H20 -1° | 11.7 |
| 3 | C1-N2-C4-N5 78°; N5-C6-B7-O8 159°; C6-B7-O8-H19 179°; C6-B7-O9-H20 -178° | 23.8 |
| 4 | C1-N2-C4-N5 77°; N5-C6-B7-O8 145°; C6-B7-O8-H19 -3°; C6-B7-O9-H20 -3° | 29.2 |

## CC(=O)Nc1ccc(C)c(NS(=O)(=O)[C@H]2CCSCS2)n1

| conformer | shape | ΔE (kJ/mol) |
| --- | --- | --- |
| 1 | C1-C2-N4-C5 -176°; C2-N4-C5-C6 0°; C8-C10-N11-S12 82°; C10-N11-S12-O13 -62°; N11-S12-C15-C16 156°; S12 on C15 axial | 0.0 |
| 2 | C1-C2-N4-C5 177°; C2-N4-C5-C6 -2°; C8-C10-N11-S12 -138°; C10-N11-S12-O13 13°; N11-S12-C15-C16 57°; S12 on C15 axial | 4.3 |
| 3 | C1-C2-N4-C5 -178°; C2-N4-C5-C6 3°; C8-C10-N11-S12 150°; C10-N11-S12-O13 -168°; N11-S12-C15-C16 50° | 10.9 |
| 4 | C1-C2-N4-C5 -178°; C2-N4-C5-C6 2°; C8-C10-N11-S12 75°; C10-N11-S12-O13 118°; N11-S12-C15-C16 177° | 15.2 |
| 5 | C1-C2-N4-C5 -177°; C2-N4-C5-C6 0°; C8-C10-N11-S12 74°; C10-N11-S12-O13 -14°; N11-S12-C15-C16 177° | 15.2 |

## N#CCN(C=O)Cc1ccc(F)cc1

| conformer | shape | ΔE (kJ/mol) |
| --- | --- | --- |
| 1 | C2-C3-N4-C5 126°; C3-N4-C5-O6 -1°; C3-N4-C7-C8 -57°; N4-C7-C8-C9 -68° | 0.0 |
| 2 | C2-C3-N4-C5 -95°; C3-N4-C5-O6 -1°; C3-N4-C7-C8 -63°; N4-C7-C8-C9 -63° | 7.5 |
| 3 | C2-C3-N4-C5 -95°; C3-N4-C5-O6 173°; C3-N4-C7-C8 -71°; N4-C7-C8-C9 -65° | 9.4 |

## CO/C(CCl)=N\CC(C)(C)C

| conformer | shape | ΔE (kJ/mol) |
| --- | --- | --- |
| 1 | C1-O2-C3-C4 15°; O2-C3-C4-Cl5 71°; C3-N6-C7-C8 178°; N6-C7-C8-C9 179° | 0.0 |
| 2 | C1-O2-C3-C4 20°; O2-C3-C4-Cl5 69°; C3-N6-C7-C8 -105°; N6-C7-C8-C9 -178° | 1.3 |
| 3 | C1-O2-C3-C4 -21°; O2-C3-C4-Cl5 -67°; C3-N6-C7-C8 -117°; N6-C7-C8-C9 -178° | 3.0 |

## N#CC(=O)CCC=O

| conformer | shape | ΔE (kJ/mol) |
| --- | --- | --- |
| 1 | C2-C3-C5-C6 170°; C3-C5-C6-C7 -69°; C5-C6-C7-O8 -4° | 0.0 |
| 2 | C2-C3-C5-C6 -180°; C3-C5-C6-C7 180°; C5-C6-C7-O8 1° | 3.2 |
| 3 | C2-C3-C5-C6 -32°; C3-C5-C6-C7 -57°; C5-C6-C7-O8 6° | 5.1 |